Calculated positions (Å), a relaxed molecule. Atoms in the order of the SMILES, hydrogens last

23
C10H9FN2S
C -0.912 -2.138 -3.814
C -0.121 -1.035 -3.276
C 0.545 -0.115 -2.867
N 1.257 0.900 -2.340
C 1.252 1.266 -1.004
S 2.215 2.527 -0.531
N 0.429 0.499 -0.264
C 0.140 0.497 1.115
C -0.558 -0.619 1.583
C -0.923 -0.725 2.917
C -0.575 0.300 3.776
F -0.918 0.206 5.072
C 0.114 1.415 3.340
C 0.473 1.521 2.000
H -1.953 -1.849 -3.951
H -0.513 -2.445 -4.778
H -0.877 -3.000 -3.150
H 1.864 1.455 -2.919
H -0.031 -0.239 -0.781
H -0.817 -1.415 0.897
H -1.461 -1.584 3.287
H 0.363 2.196 4.042
H 1.009 2.385 1.648

Bonds of each atom but hydrogen, with their lengths:
C1: C2 1.460, H15 1.089, H16 1.088, H17 1.089
C2: C1 1.460, C3 1.207
C3: C2 1.207, N4 1.347
N4: C3 1.347, C5 1.385, H18 1.006
C5: N4 1.385, S6 1.656, N7 1.347
S6: C5 1.656
N7: C5 1.347, C8 1.409, H19 1.012
C8: N7 1.409, C9 1.397, C14 1.394
C9: C8 1.397, C10 1.387, H20 1.082
C10: C9 1.387, C11 1.382, H21 1.079
C11: C10 1.382, F12 1.344, C13 1.381
F12: C11 1.344
C13: C11 1.381, C14 1.391, H22 1.079
C14: C8 1.394, C13 1.391, H23 1.076

Double bond: C5=S6
Triple bond: C2#C3
Aromatic bonds: C8:C9, C8:C14, C9:C10, C10:C11, C11:C13, C13:C14

SMILES: CC#CNC(=S)Nc1ccc(F)cc1